**Calculated electron affinities of radicals (gas phase, 298.15 K, ±1.9 kJ/mol)**

radical	anion	electron affinity (kJ/mol)
CSCC(C)[CH]C(N)=O	CSCC(C)[CH-]C(N)=O	168
CSCC(C)CC([NH])=O	CSCC(C)CC([NH-])=O	298
CSCC(C)CC[O]	CSCC(C)CC[O-]	212
CSCC(C)C[S]	CSCC(C)C[S-]	218
[C]#CCC(N)CC#N	[C-]#CCC(N)CC#N	334
C#CCC([NH])CC#N	C#CCC([NH-])CC#N	158
C#CCC(N)[CH]C#N	C#CCC(N)[CH-]C#N	170
[C]#CCC(N)CC=C	[C-]#CCC(N)CC=C	299
C#CCC([NH])CC=C	C#CCC([NH-])CC=C	112
[C]#CCC(N)CC=O	[C-]#CCC(N)CC=O	315
C#CCC([NH])CC=O	C#CCC([NH-])CC=O	142
C#CCC(N)[CH]C=O	C#CCC(N)[CH-]C=O	202
[C]#CCC(N)CCC	[C-]#CCC(N)CCC	296
C#CCC([NH])CCC	C#CCC([NH-])CCC	110
[C]#CCC(N)CF	[C-]#CCC(N)CF	313
C#CCC([NH])CF	C#CCC([NH-])CF	130
[C]#CCC(N)CS	[C-]#CCC(N)CS	310
C#CCC(N)C[S]	C#CCC(N)C[S-]	226